Enthalpies of homolysis (calculated, isolated molecules, 298.15 K, some bonds left out, ±2 kJ/mol)

**COC=CN(C)C**

bond: radicals formed, enthalpy of homolysis (kJ/mol)
C-H: CO[C]=CN(C)C + [H], 452.6
C-H: COC=[C]N(C)C + [H], 433.1
C-H: [CH2]OC=CN(C)C + [H], 405.7
C-O: C[O] + [CH]=CN(C)C, 402.6
C-H: [CH2]N(C)C=COC + [H], 381.4
C-N: [CH]=COC + C[N]C, 381.3
C-N: C[N]C=COC + [CH3], 260.4
C-O: [CH3] + CN(C)C=C[O], 193.8

**COCC(C)CCc1ccccc1**

C-H: COCC(C)CCc1cc[c]cc1 + [H], 472.3
C-H: COCC(C)CCc1c[c]ccc1 + [H], 470.1
C-H: COCC(C)CCc1[c]cccc1 + [H], 469.5
C-C: [CH2]CC(C)COC + [c]1ccccc1, 428.8
C-H: [CH2]C(CCc1ccccc1)COC + [H], 426.4
C-H: COCC(C)[CH]Cc1ccccc1 + [H], 413.9
C-H: COC[C](C)CCc1ccccc1 + [H], 410.1
C-H: [CH2]OCC(C)CCc1ccccc1 + [H], 401.6
C-H: CO[CH]C(C)CCc1ccccc1 + [H], 397.2
C-C: COC[CH]CCc1ccccc1 + [CH3], 375.3
C-C: C[CH]COC + [CH2]Cc1ccccc1, 373.6
C-H: COCC(C)C[CH]c1ccccc1 + [H], 366.7
C-O: C[O] + [CH2]C(C)CCc1ccccc1, 360.1
C-C: [CH2]OC + C[CH]CCc1ccccc1, 357.2
C-O: [CH3] + CC(C[O])CCc1ccccc1, 349.8
C-C: [CH2]C(C)COC + [CH2]c1ccccc1, 323.3

**CP(C)c1cccc2nccnc12**

C-H: CP(C)c1cc[c]c2nccnc12 + [H], 480.1
C-H: CP(C)c1c[c]cc2nccnc12 + [H], 471.9
C-H: CP(C)c1[c]ccc2nccnc12 + [H], 471.3
C-H: CP(C)c1cccc2n[c]cnc12 + [H], 444.7
C-H: CP(C)c1cccc2nc[c]nc12 + [H], 442.7
C-H: [CH2]P(C)c1cccc2nccnc12 + [H], 402.5
C-P: C[P]C + [c]1cccc2nccnc12, 363.3
C-P: [CH3] + C[P]c1cccc2nccnc12, 293.1

**COC(=O)CC=COO**

C-H: COC(=O)C[C]=COO + [H], 461.2
C-O: C[O] + O=[C]CC=COO, 422.7
C-C: [CH2]C(=O)OC + [CH]=COO, 419.1
C-H: [CH2]OC(=O)CC=COO + [H], 417.0
C-O: [CH3] + [O]C(=O)CC=COO, 369.9
O-H: COC(=O)CC=CO[O] + [H], 367.0
C-O: [CH]=CCC(=O)OC + [O]O, 350.5
C-H: COC(=O)[CH]C=COO + [H], 342.5
C-C: CO[C]=O + [CH2]C=COO, 331.5
O-O: COC(=O)CC=C[O] + [OH], 81.8

**CC(=O)Nc1cccc(CCC(N)=O)c1**

N-H: CC(=O)Nc1cccc(CCC([NH])=O)c1 + [H], 476.0
C-H: CC(=O)Nc1cc[c]c(CCC(N)=O)c1 + [H], 475.6
C-H: CC(=O)Nc1[c]ccc(CCC(N)=O)c1 + [H], 475.3
C-H: CC(=O)Nc1c[c]cc(CCC(N)=O)c1 + [H], 472.1
C-N: CC([NH])=O + NC(=O)CCc1c[c]ccc1, 466.5
C-H: CC(=O)Nc1[c]c(CCC(N)=O)ccc1 + [H], 463.3
C-C: CC(=O)Nc1c[c]ccc1 + [CH2]CC(N)=O, 442.0
C-N: CC(=O)Nc1cccc(CC[C]=O)c1 + [NH2], 421.1
C-H: [CH2]C(=O)Nc1cccc(CCC(N)=O)c1 + [H], 410.4
N-H: CC(=O)[N]c1cccc(CCC(N)=O)c1 + [H], 403.0
C-H: CC(=O)Nc1cccc(C[CH]C(N)=O)c1 + [H], 400.5
C-C: [CH2]Cc1cccc(NC(C)=O)c1 + N[C]=O, 378.2
C-C: [CH3] + NC(=O)CCc1cccc(N[C]=O)c1, 371.8
C-H: CC(=O)Nc1cccc([CH]CC(N)=O)c1 + [H], 370.0
C-N: C[C]=O + [NH]c1cccc(CCC(N)=O)c1, 354.0
C-C: [CH2]c1cccc(NC(C)=O)c1 + [CH2]C(N)=O, 322.8

**CCC1CCCC(C=O)N1**

C-H: [CH2]CC1CCCC(C=O)N1 + [H], 423.0
C-H: CCC1[CH]CCC(C=O)N1 + [H], 422.3
C-H: CCC1CC[CH]C(C=O)N1 + [H], 420.9
C-H: C[CH]C1CCCC(C=O)N1 + [H], 415.0
C-H: CCC1C[CH]CC(C=O)N1 + [H], 414.6
N-H: CCC1CCCC(C=O)[N]1 + [H], 398.1
C-H: CC[C]1CCCC(C=O)N1 + [H], 382.6
C-C: [CH3] + [CH2]C1CCCC(C=O)N1, 376.7
C-H: CCC1CCCC([C]=O)N1 + [H], 376.1
C-C: [CH2]C + O=CC1CCC[CH]N1, 351.2
C-C: CCC1CCC[CH]N1 + [CH]=O, 320.4